# Calculated bonds broken and formed (isolated molecules, 298.15 K, bond dissociation enthalpies in kcal/mol, from a machine-learned potential, ±0.5 kcal/mol)

C=CCCC(F)CN + C (methane) -> C=CC (propene) + CCC(F)CN
Broken: C-C in C=CCCC(F)CN 100.6, C-H in C (methane) 104.7
Formed: C-C in C=CC (propene) 101.1, C-H in CCC(F)CN 101.8
ΔH = 205.3 - 202.9 = 2.4 kcal/mol

CC#CCC(Br)CN + Cl (hydrogen chloride) -> CC#CCC(Cl)Br + CN (methylamine)
Broken: C-C in CC#CCC(Br)CN 84.3, Cl-H in Cl (hydrogen chloride) 103.0
Formed: C-Cl in CC#CCC(Cl)Br 80.4, C-H in CN (methylamine) 92.7
ΔH = 187.3 - 173.1 = 14.2 kcal/mol

CC(=O)C(C)CN + F (hydrogen fluoride) -> CC(=O)F + CCCN
Broken: C-C in CC(=O)C(C)CN 83.4, F-H in F (hydrogen fluoride) 136.3
Formed: C-F in CC(=O)F 121.7, C-H in CCCN 99.1
ΔH = 219.7 - 220.8 = -1.1 kcal/mol